## Conformers of CC(=O)OCC(=O)C(=O)CS (computed, gas phase, atoms numbered as in the SMILES, hydrogens last, machine-learned potential, ±0.004 eV)

conformer	shape	ΔE (eV)
1	C1-C2-O4-C5 -175°; C2-O4-C5-C6 74°; O4-C5-C6-O7 1°; C5-C6-C8-O9 5°; C6-C8-C10-S11 74°	0.000
2	C1-C2-O4-C5 -176°; C2-O4-C5-C6 71°; O4-C5-C6-O7 6°; C5-C6-C8-O9 -9°; C6-C8-C10-S11 167°	0.034
3	C1-C2-O4-C5 -177°; C2-O4-C5-C6 72°; O4-C5-C6-O7 5°; C5-C6-C8-O9 -6°; C6-C8-C10-S11 -168°	0.042
4	C1-C2-O4-C5 179°; C2-O4-C5-C6 49°; O4-C5-C6-O7 -158°; C5-C6-C8-O9 36°; C6-C8-C10-S11 168°	0.056
5	C1-C2-O4-C5 -178°; C2-O4-C5-C6 -49°; O4-C5-C6-O7 157°; C5-C6-C8-O9 -35°; C6-C8-C10-S11 -173°	0.057